# Computed electron affinities of radicals (gas phase, 298.15 K, from a machine-learned potential, ±0.019 eV)

| radical | anion | electron affinity (eV) |
| --- | --- | --- |
| NC1([S])CCCC1 | NC1([S-])CCCC1 | 2.225 |